Electron affinities of radicals (calculated, gas phase, 298.15 K, ±0.4 kcal/mol)

radical: anion, electron affinity (kcal/mol)
[O]Nc1cn[nH]c1: [O-]Nc1cn[nH]c1, 17.4
O[N]c1cn[nH]c1: O[N-]c1cn[nH]c1, 19.5
C#CC1CC(=O)N([NH])C1: C#CC1CC(=O)N([NH-])C1, 25.4
CN(C)C(=O)[CH]F: CN(C)C(=O)[CH-]F, 34.6
C#CC1[CH]C(=O)N(N)C1: C#CC1[CH-]C(=O)N(N)C1, 44.5
[CH2]C(=O)OCOCCl: [CH2-]C(=O)OCOCCl, 52.7
ONC1=C[N]N=C1: ONc1cn[n-]c1, 62.3
N#CC(N)(Br)C[O]: N#CC(N)(Br)C[O-], 72.8
[C]#CC1CC(=O)N(N)C1: [C-]#CC1CC(=O)N(N)C1, 76.2